Geometry, calculated (gas phase, Å, at the energy minimum)

23
C10H10ClNO
H 3.8911 -0.3504 -0.3921
H 3.1292 1.4927 -1.8757
C -0.3869 -1.2416 1.1418
H -1.9600 -0.8469 -0.7891
H -2.7756 2.1872 2.5972
C 0.1155 0.6140 -0.5464
H -1.4219 1.8556 -1.3180
N -1.2125 -2.1219 0.2998
H -0.6246 -2.7809 -0.1952
H 2.2307 -1.5633 0.9863
C 2.8454 -0.0826 -0.4368
C 0.5592 -0.4306 0.2917
O -2.1331 -0.0079 -1.2610
C -2.3611 1.8382 1.6841
C 1.0786 1.2783 -1.3091
C 2.4288 0.9445 -1.2639
H 0.2055 -1.7956 1.8741
H -1.0619 -0.5869 1.6887
C -1.3540 0.9972 -0.6551
Cl 0.6468 2.5825 -2.3729
C -1.8983 1.4388 0.6445
C 1.9095 -0.7622 0.3335
H -1.8505 -2.6581 0.8735
SMILES: C#C[C@H](O)c1c(Cl)cccc1CN

22
C7H9NO4Si
H -1.7232 -0.2839 0.5636
C -1.1415 2.8545 -0.1542
O 1.8477 -3.7335 -2.1124
H 2.7310 -1.9149 -0.8542
H 1.5713 1.9091 2.3216
H -1.2915 3.8733 -0.5073
Si 0.2605 1.5943 1.7338
C -0.6477 -1.7613 -0.5402
O -0.1310 2.9067 0.8174
C 1.7728 -1.5397 -0.5318
H 2.5523 0.1061 0.5799
O -2.3284 2.3014 0.3465
H -0.7409 1.3664 2.7912
H -2.7107 2.9232 0.9706
C 0.6138 -2.1907 -0.9214
N 0.7267 -3.3832 -1.7752
C 1.6536 -0.4111 0.2703
C -0.7437 -0.6341 0.2653
C 0.4008 0.0601 0.6824
O -0.3076 -3.9492 -2.0954
H -1.5203 -2.3015 -0.8716
H -0.8439 2.2082 -0.9791
SMILES: O=[N+]([O-])c1ccc([SiH2]OCO)cc1

23
C9H8N2O2S2
H -1.1463 -3.3202 -0.5055
C 0.5273 -0.4483 -1.1440
C -0.5171 1.8681 0.7169
O 1.8450 2.1558 -0.2091
O -0.0640 3.2632 -1.3796
C 2.0045 -2.1063 -0.2336
H -0.5667 0.9616 -2.1678
H -2.3057 2.9838 0.2154
S 0.4998 2.1678 -0.6684
C -1.7926 2.3284 0.9011
C -0.5351 -1.3444 -1.0575
H 1.1145 -4.0020 0.2423
H 2.6181 -0.1234 -0.8195
C 0.9492 -3.0083 -0.1478
H -1.8475 0.7052 3.6800
N 0.2979 0.8633 -1.6522
N -2.3999 1.9166 2.0535
C -1.5888 1.1505 2.7321
C -0.3197 -2.6270 -0.5689
C 1.8044 -0.8278 -0.7404
H 2.9945 -2.4011 0.0836
H -1.5259 -1.0339 -1.3635
S -0.0460 0.8782 2.0328
SMILES: O=S(=O)(Nc1ccccc1)c1cncs1

19
C8H9NO
H -0.4179 1.4811 -1.9316
C -0.7065 -0.1394 0.2545
C -1.4202 -2.2748 0.1691
C 0.4791 1.3914 -1.3206
C 1.3858 1.0020 0.9970
O -2.4159 -1.5358 0.6881
H -1.5979 -3.3283 0.0578
H 1.0410 2.3219 -1.3938
H 2.0276 0.1920 0.6504
H 1.0969 0.5948 -1.7354
H 1.9562 1.9284 0.9378
C 0.8796 -1.9371 -0.6779
H -0.4844 1.9253 0.5145
C 0.1259 1.1009 0.1376
C -0.3468 -1.4882 -0.1182
N 1.8879 -2.2814 -1.1331
H -2.6578 0.4764 1.1295
C -1.9680 -0.2458 0.7337
H 1.1355 0.8166 2.0406
SMILES: CC(C)c1cocc1C#N